## Calculated enthalpies of isomers of C11H12O4 (gas phase, 298.15 K, ±1 kJ/mol)

| isomer | enthalpy above the lowest of these (kJ/mol) |
| --- | --- |
| C=CO[C@H](/C=C/c1ccco1)OC(C)=O | 0.0 |
| C=CO[C@H](/C=C\c1ccco1)OC(C)=O | 2.7 |